Calculated bond dissociation enthalpy by substituent (gas phase, 298.15 K, from a machine-learned potential, ±0.5 kcal/mol)

substituent	molecule	product	bond dissociation enthalpy (kcal/mol)
amino	N#CC1=CC(N)C1	N#CC1=C[C](N)C1 + [H]	77.8
4-pyridyl	N#CC1=CC(c2ccncc2)C1	N#CC1=C[C](c2ccncc2)C1 + [H]	79.2
methylthio	CSC1C=C(C#N)C1	CS[C]1C=C(C#N)C1 + [H]	80.7
acetyl	CC(=O)C1C=C(C#N)C1	CC(=O)[C]1C=C(C#N)C1 + [H]	82.2
cyclobutyl	N#CC1=CC(C2CCC2)C1	N#CC1=C[C](C2CCC2)C1 + [H]	84.3
methyl	CC1C=C(C#N)C1	C[C]1C=C(C#N)C1 + [H]	84.4
methoxymethyl	COCC1C=C(C#N)C1	COC[C]1C=C(C#N)C1 + [H]	86.7
fluoro	N#CC1=CC(F)C1	N#CC1=C[C](F)C1 + [H]	87.6
H	N#CC1=CCC1	N#CC1=C[CH]C1 + [H]	87.9

substituent	molecule	product	bond dissociation enthalpy (kcal/mol)
bromo	NCN1CCC(Br)CC1=O	NCN1CCC(Br)[CH]C1=O + [H]	92.6
tert-butyl	CC(C)(C)C1CCN(CN)C(=O)C1	CC(C)(C)C1[CH]C(=O)N(CN)CC1 + [H]	93.2
acetyl	CC(=O)C1CCN(CN)C(=O)C1	CC(=O)C1[CH]C(=O)N(CN)CC1 + [H]	93.4
H	NCN1CCCCC1=O	NCN1CCC[CH]C1=O + [H]	93.5
isopropyl	CC(C)C1CCN(CN)C(=O)C1	CC(C)C1[CH]C(=O)N(CN)CC1 + [H]	93.6
phenyl	NCN1CCC(c2ccccc2)CC1=O	NCN1CCC(c2ccccc2)[CH]C1=O + [H]	93.6
hydroxymethyl	NCN1CCC(CO)CC1=O	NCN1CCC(CO)[CH]C1=O + [H]	93.8
methylsulfonyl	CS(=O)(=O)C1CCN(CN)C(=O)C1	CS(=O)(=O)C1[CH]C(=O)N(CN)CC1 + [H]	93.8
carbamoyl	NCN1CCC(C(N)=O)CC1=O	NCN1CCC(C(N)=O)[CH]C1=O + [H]	93.8
benzyl	NCN1CCC(Cc2ccccc2)CC1=O	NCN1CCC(Cc2ccccc2)[CH]C1=O + [H]	94.0
ethyl	CCC1CCN(CN)C(=O)C1	CCC1[CH]C(=O)N(CN)CC1 + [H]	94.0
cyclopropyl	NCN1CCC(C2CC2)CC1=O	NCN1CCC(C2CC2)[CH]C1=O + [H]	94.0
aminomethyl	NCC1CCN(CN)C(=O)C1	NCC1[CH]C(=O)N(CN)CC1 + [H]	94.1
formyl	NCN1CCC(C=O)CC1=O	NCN1CCC(C=O)[CH]C1=O + [H]	94.2
methoxycarbonyl	COC(=O)C1CCN(CN)C(=O)C1	COC(=O)C1[CH]C(=O)N(CN)CC1 + [H]	94.2
methylthio	CSC1CCN(CN)C(=O)C1	CSC1[CH]C(=O)N(CN)CC1 + [H]	94.3
dimethylamino	CN(C)C1CCN(CN)C(=O)C1	CN(C)C1[CH]C(=O)N(CN)CC1 + [H]	94.3
vinyl	C=CC1CCN(CN)C(=O)C1	C=CC1[CH]C(=O)N(CN)CC1 + [H]	94.3
mercapto	NCN1CCC(S)CC1=O	NCN1CCC(S)[CH]C1=O + [H]	94.3
methyl	CC1CCN(CN)C(=O)C1	CC1[CH]C(=O)N(CN)CC1 + [H]	94.4
acetamido	CC(=O)NC1CCN(CN)C(=O)C1	CC(=O)NC1[CH]C(=O)N(CN)CC1 + [H]	94.5
amino	NCN1CCC(N)CC1=O	NCN1CCC(N)[CH]C1=O + [H]	94.8
carboxy	NCN1CCC(C(=O)O)CC1=O	NCN1CCC(C(=O)O)[CH]C1=O + [H]	94.9
methoxy	COC1CCN(CN)C(=O)C1	COC1[CH]C(=O)N(CN)CC1 + [H]	94.9
trifluoromethyl	NCN1CCC(C(F)(F)F)CC1=O	NCN1CCC(C(F)(F)F)[CH]C1=O + [H]	95.2
acetoxy	CC(=O)OC1CCN(CN)C(=O)C1	CC(=O)OC1[CH]C(=O)N(CN)CC1 + [H]	95.3
chloro	NCN1CCC(Cl)CC1=O	NCN1CCC(Cl)[CH]C1=O + [H]	95.4
ethynyl	C#CC1CCN(CN)C(=O)C1	C#CC1[CH]C(=O)N(CN)CC1 + [H]	95.5
hydroxy	NCN1CCC(O)CC1=O	NCN1CCC(O)[CH]C1=O + [H]	95.6
cyano	N#CC1CCN(CN)C(=O)C1	N#CC1[CH]C(=O)N(CN)CC1 + [H]	95.7
nitro	NCN1CCC([N+](=O)[O-])CC1=O	NCN1CCC([N+](=O)[O-])[CH]C1=O + [H]	95.7
fluoro	NCN1CCC(F)CC1=O	NCN1CCC(F)[CH]C1=O + [H]	96.2